Proton affinities (computed, isolated molecules, 298.15 K, ±0.02 eV)

**CSCC(O)CSC**

ion formed: atom; proton affinity (eV)
CSCC(O)C[SH+]C: S; 8.923
CSCC([OH2+])CSC: O; 8.858

**CSCC(O)C[N+](=O)[O-]**

C[SH+]CC(O)C[N+](=O)[O-]: S; 8.564
CSCC([OH2+])C[N+](=O)[O-]: O; 8.467

**N#CCC(O)CBr**

[NH+]#CCC(O)CBr: N; 8.235
N#CCC([OH2+])CBr: O; 7.753

**N#CCC(O)CC(=O)O**

N#CCC(O)CC(O)=[OH+]: O; 8.539
[NH+]#CCC(O)CC(=O)O: N; 8.286
N#CCC(O)CC(=O)[OH2+]: O; 7.697